Conformers (calculated, isolated molecules, atoms numbered as in the SMILES, hydrogens last, machine-learned potential, ±0.1 kcal/mol)

O=S(=O)(CCO[C@@H]1[C@H](S)CCCC[C@@H]1OC(F)(F)F)c1nnno1:

conformer: shape, energy above the lowest (kcal/mol)
1: O1-S2-C4-C5 -33°; S2-C4-C5-O6 -63°; C4-C5-O6-C7 171°; C5-O6-C7-C8 -84°; C7-C8-S9-H31 69°, 0.00
2: O1-S2-C4-C5 -163°; S2-C4-C5-O6 -58°; C4-C5-O6-C7 148°; C5-O6-C7-C8 -158°; C7-C8-S9-H31 -50°, 0.34
3: O1-S2-C4-C5 -175°; S2-C4-C5-O6 180°; C4-C5-O6-C7 -85°; C5-O6-C7-C8 -109°; C7-C8-S9-H31 67°, 0.36
4: O1-S2-C4-C5 -163°; S2-C4-C5-O6 -62°; C4-C5-O6-C7 -164°; C5-O6-C7-C8 -79°; C7-C8-S9-H31 -175°, 0.87
5: O1-S2-C4-C5 68°; S2-C4-C5-O6 -179°; C4-C5-O6-C7 -119°; C5-O6-C7-C8 -135°; C7-C8-S9-H31 -65°, 1.00

C[Si](C)(C)c1cnc2c(n1)[C@@H](/N=C/c1nn[nH]n1)C[C@@H]2C(N)=O:

1: C1-Si2-C5-C6 -1°; C9-C11-N12-C13 -113°; N12-C13-C14-N15 -180°; C19-C20-C21-N22 -165°; C20-C21-N22-H40 175°; hydrogen bond N22-H···N7 2.11 Å, 0.00
2: C1-Si2-C5-C6 -3°; C9-C11-N12-C13 -112°; N12-C13-C14-N15 0°; C19-C20-C21-N22 -165°; C20-C21-N22-H40 175°; hydrogen bond N22-H···N7 2.11 Å, 0.41
3: C1-Si2-C5-C6 170°; C9-C11-N12-C13 -113°; N12-C13-C14-N15 0°; C19-C20-C21-N22 -166°; C20-C21-N22-H40 20°; hydrogen bond N22-H···N7 2.12 Å, 1.34

C[Si](C)(C)c1cnc2c(n1)[C@@H](/N=C/c1nn[nH]n1)C[C@H]2C(N)=O:

1: C1-Si2-C5-C6 -124°; C9-C11-N12-C13 -114°; N12-C13-C14-N15 178°; C19-C20-C21-N22 161°; C20-C21-N22-H40 -176°; hydrogen bond N22-H···N7 2.09 Å, 0.00
2: C1-Si2-C5-C6 -1°; C9-C11-N12-C13 -114°; N12-C13-C14-N15 -1°; C19-C20-C21-N22 160°; C20-C21-N22-H40 -18°; hydrogen bond N22-H···N7 2.08 Å, 0.59
3: C1-Si2-C5-C6 172°; C9-C11-N12-C13 -112°; N12-C13-C14-N15 178°; C19-C20-C21-N22 160°; C20-C21-N22-H40 -18°; hydrogen bond N22-H···N7 2.08 Å, 0.91

C[Si](C)(C)c1cnc2c(n1)[C@@H](/N=C\c1nn[nH]n1)C[C@@H]2C(N)=O:

1: C1-Si2-C5-C6 -126°; C9-C11-N12-C13 -83°; N12-C13-C14-N15 151°; C19-C20-C21-N22 -168°; C20-C21-N22-H40 174°; hydrogen bond N22-H···N7 2.12 Å, 0.00
2: C1-Si2-C5-C6 118°; C9-C11-N12-C13 -155°; N12-C13-C14-N15 168°; C19-C20-C21-N22 -164°; C20-C21-N22-H40 175°; hydrogen bond N22-H···N7 2.10 Å, 0.58
3: C1-Si2-C5-C6 0°; C9-C11-N12-C13 -150°; N12-C13-C14-N15 -15°; C19-C20-C21-N22 -162°; C20-C21-N22-H40 18°; hydrogen bond N22-H···N7 2.09 Å, 0.65
4: C1-Si2-C5-C6 0°; C9-C11-N12-C13 -154°; N12-C13-C14-N15 -13°; C19-C20-C21-N22 -163°; C20-C21-N22-H40 19°; hydrogen bond N22-H···N7 2.09 Å, 0.65
5: C1-Si2-C5-C6 -122°; C9-C11-N12-C13 -142°; N12-C13-C14-N15 -13°; C19-C20-C21-N22 -163°; C20-C21-N22-H40 175°; hydrogen bond N22-H···N7 2.09 Å, 0.65

C[Si](C)(C)c1cnc2c(n1)[C@@H](/N=C\c1nn[nH]n1)C[C@H]2C(N)=O:

1: C1-Si2-C5-C6 -1°; C9-C11-N12-C13 -153°; N12-C13-C14-N15 -10°; C19-C20-C21-N22 164°; C20-C21-N22-H40 -175°; hydrogen bond N22-H···N7 2.09 Å, 0.00
2: C1-Si2-C5-C6 -122°; C9-C11-N12-C13 -151°; N12-C13-C14-N15 -13°; C19-C20-C21-N22 164°; C20-C21-N22-H40 -174°; hydrogen bond N22-H···N7 2.09 Å, 0.01
3: C1-Si2-C5-C6 2°; C9-C11-N12-C13 -154°; N12-C13-C14-N15 171°; C19-C20-C21-N22 160°; C20-C21-N22-H40 -176°; hydrogen bond N22-H···N7 2.07 Å, 0.40
4: C1-Si2-C5-C6 174°; C9-C11-N12-C13 -153°; N12-C13-C14-N15 -10°; C19-C20-C21-N22 162°; C20-C21-N22-H40 -175°; hydrogen bond N22-H···N7 2.08 Å, 1.00

COC(=O)COC(=O)/C(=N/O)c1nnc(OCF)nc1/C=N\O:

1: C1-O2-C3-O4 0°; O2-C3-C5-O6 171°; C3-C5-O6-C7 -70°; C5-O6-C7-O8 -3°; O6-C7-C9-N10 -177°; hydrogen bond O23-H···O4 2.08 Å, 0.00
2: C1-O2-C3-O4 0°; O2-C3-C5-O6 2°; C3-C5-O6-C7 79°; C5-O6-C7-O8 7°; O6-C7-C9-N10 -174°; hydrogen bond O23-H···N19 1.77 Å, 1.48
3: C1-O2-C3-O4 4°; O2-C3-C5-O6 15°; C3-C5-O6-C7 72°; C5-O6-C7-O8 -4°; O6-C7-C9-N10 -18°, 2.50
4: C1-O2-C3-O4 1°; O2-C3-C5-O6 -175°; C3-C5-O6-C7 -175°; C5-O6-C7-O8 0°; O6-C7-C9-N10 -16°; hydrogen bond O23-H···N19 1.77 Å, 3.38